Geometry, computed (gas phase, Å, at the energy minimum)

26
C11H9N3O3
C -4.08 -4.34 -0.84
C -3.22 -3.20 -0.81
C -1.54 -0.98 -0.75
N -4.78 -5.27 -0.87
C 2.46 3.14 0.64
H 1.96 3.84 1.32
C -2.29 -3.06 0.22
C -0.68 0.20 -0.74
C 1.85 1.79 0.90
O 0.87 1.57 -0.03
C -2.47 -1.13 -1.78
O 2.13 1.02 1.77
N 0.18 0.36 0.19
H 2.26 3.46 -0.37
H -2.54 -0.38 -2.55
H -0.73 -1.83 1.05
C 3.96 3.28 0.89
H -4.03 -2.35 -2.61
O 4.60 4.09 0.26
N 4.47 2.52 1.88
H -0.79 0.94 -1.54
C -3.31 -2.23 -1.82
H -2.23 -3.81 0.99
H 5.46 2.58 2.05
C -1.45 -1.95 0.26
H 3.92 1.78 2.29
SMILES: N#Cc1ccc(/C=N/OC(=O)CC(N)=O)cc1

27
C9H16N2
H 1.85 1.65 2.45
H -0.48 1.98 -1.03
C 1.19 0.79 2.36
N 1.88 -0.23 1.57
H -2.74 -1.58 -0.47
H -0.86 1.08 2.20
C -1.78 -1.10 -0.66
H 1.15 1.03 -2.38
H -2.65 0.88 -0.64
C 1.39 0.13 0.25
H 1.51 -1.14 1.81
H 2.50 -0.70 -1.45
H 0.08 -0.32 -2.72
C -1.91 0.32 -1.21
H -0.36 -1.78 0.88
C -0.96 -0.90 0.62
H 0.96 0.42 3.36
H -2.20 0.35 -2.26
H -1.64 -0.73 1.46
N -0.05 1.22 1.62
H 1.10 -1.65 -0.94
H 1.83 1.12 0.05
C 1.49 -0.64 -1.05
C -0.10 0.38 0.43
H -1.24 -1.73 -1.36
C -0.52 0.90 -0.97
C 0.55 0.24 -1.92
SMILES: C1C[C@@H]2CC[C@@H]3NCN[C@@]23C1

27
C9H16N2
C -0.04 -0.56 -0.10
H -1.87 -1.08 -1.20
H -1.21 -0.80 2.52
C -1.29 0.09 1.90
H 0.96 2.48 -1.30
H -2.55 0.77 0.28
C -2.29 -0.16 0.77
H -1.58 0.92 2.55
H -3.21 -0.63 1.11
H -0.82 2.17 0.37
C 1.00 1.62 -0.64
C 0.16 1.77 0.63
C 0.02 0.34 1.16
N 1.40 -0.51 -1.99
C 2.02 -1.28 -0.91
H 0.60 2.45 1.36
H 2.56 -2.14 -1.30
H 0.90 0.08 1.76
H 2.08 0.05 -2.50
H 2.04 1.45 -0.36
H -0.39 0.59 -1.95
C 0.44 0.34 -1.29
C -1.49 -1.06 -0.17
H 0.45 -2.47 -0.55
N 0.90 -1.69 -0.08
H 2.71 -0.68 -0.30
H -1.51 -2.08 0.21
SMILES: C1C[C@@H]2CC[C@H]3NCN[C@@]23C1

39
C13H20N2O3S
C -0.67 3.07 -2.01
C -0.42 -1.73 3.36
N -1.09 -1.59 -0.58
N -2.49 -3.48 -0.28
O 1.57 1.09 -0.18
H 1.29 -0.32 -1.65
C 1.35 1.66 -2.48
C -2.80 -4.40 0.59
H -1.00 0.36 -2.18
H 1.52 0.94 2.45
H -0.67 2.40 0.04
S -1.94 -4.33 2.08
C 0.85 3.07 -2.19
C -1.02 -0.29 -0.15
H 2.85 -0.23 2.59
H -3.54 -5.16 0.42
C -1.08 -2.94 1.48
H -2.17 2.08 -0.81
H -1.14 2.80 -2.95
H 2.44 1.65 -2.57
C 2.42 0.56 1.97
C -1.09 2.10 -0.92
H -1.15 -0.95 3.15
H -0.83 -2.46 4.06
H 0.94 1.31 -3.43
H 1.34 -0.78 0.69
C 0.95 0.69 -1.39
H 1.32 3.43 -1.28
O -1.25 0.04 1.00
H 2.97 -0.40 0.11
H 1.14 3.74 -3.00
C 2.08 0.02 0.60
C -0.59 0.69 -1.22
H -1.12 -1.76 -1.57
H 3.14 1.37 1.89
H -1.02 4.08 -1.76
C -1.53 -2.65 0.22
H 0.49 -1.30 3.76
O -0.06 -2.38 2.14
SMILES: CCO[C@@H]1CCCC[C@@H]1C(=O)Nc1ncsc1OC